**Conformers, computed (isolated molecules, atoms numbered as in the SMILES, hydrogens last, machine-learned potential, ±0.004 eV)**

C#CCCC(=O)/C=C(\O)C(=O)OC

conformer	shape	ΔE (eV)
1	C2-C3-C4-C5 -180°; C3-C4-C5-O6 0°; C4-C5-C7-C8 -180°; C7-C8-O9-H20 0°; C7-C8-C10-O11 0°; hydrogen bond O9-H···O6 1.69 Å	0.000
2	C2-C3-C4-C5 180°; C3-C4-C5-O6 3°; C4-C5-C7-C8 -179°; C7-C8-O9-H20 0°; C7-C8-C10-O11 -177°; hydrogen bond O9-H···O6 1.69 Å	0.036
3	C2-C3-C4-C5 -65°; C3-C4-C5-O6 -71°; C4-C5-C7-C8 -178°; C7-C8-O9-H20 0°; C7-C8-C10-O11 -2°; hydrogen bond O9-H···O6 1.66 Å	0.044
4	C2-C3-C4-C5 -179°; C3-C4-C5-O6 85°; C4-C5-C7-C8 178°; C7-C8-O9-H20 0°; C7-C8-C10-O11 2°; hydrogen bond O9-H···O6 1.67 Å	0.058
5	C2-C3-C4-C5 -59°; C3-C4-C5-O6 120°; C4-C5-C7-C8 178°; C7-C8-O9-H20 1°; C7-C8-C10-O11 0°; hydrogen bond O9-H···O6 1.68 Å	0.065

C1CC[C@H]2CCCC[C@H]2[C@H](CCC[C@@H]2CCCS2)CC1

conformer	shape	ΔE (eV)
1	C9-C10-C11-C12 -56°; C10-C11-C12-C13 -171°; C11-C12-C13-C14 -179°; C12-C13-C14-C15 59°; C3 on C4 axial; C10 on C9 equatorial	0.000
2	C9-C10-C11-C12 141°; C10-C11-C12-C13 64°; C11-C12-C13-C14 68°; C12-C13-C14-C15 -178°; C3 on C4 axial; C10 on C9 equatorial	0.007
3	C9-C10-C11-C12 -57°; C10-C11-C12-C13 -170°; C11-C12-C13-C14 106°; C12-C13-C14-C15 66°; C3 on C4 axial; C10 on C9 equatorial	0.050
4	C9-C10-C11-C12 104°; C10-C11-C12-C13 -176°; C11-C12-C13-C14 180°; C12-C13-C14-C15 -65°; C3 on C4 axial; C10 on C9 equatorial	0.057
5	C9-C10-C11-C12 105°; C10-C11-C12-C13 -180°; C11-C12-C13-C14 166°; C12-C13-C14-C15 51°; C3 on C4 axial; C10 on C9 equatorial	0.091

C1CC[C@H]2CCCC[C@H]2[C@@H](CCC[C@@H]2CCCS2)CC1

conformer	shape	ΔE (eV)
1	C9-C10-C11-C12 -52°; C10-C11-C12-C13 -171°; C11-C12-C13-C14 180°; C12-C13-C14-C15 -180°; C3 on C4 axial; C10 on C9 equatorial	0.000
2	C9-C10-C11-C12 -52°; C10-C11-C12-C13 -56°; C11-C12-C13-C14 -175°; C12-C13-C14-C15 -178°; C3 on C4 axial; C10 on C9 equatorial	0.009
3	C9-C10-C11-C12 -159°; C10-C11-C12-C13 -172°; C11-C12-C13-C14 -58°; C12-C13-C14-C15 -66°; C3 on C4 axial; C10 on C9 equatorial	0.045
4	C9-C10-C11-C12 -55°; C10-C11-C12-C13 -62°; C11-C12-C13-C14 88°; C12-C13-C14-C15 176°; C3 on C4 axial; C10 on C9 equatorial	0.046
5	C9-C10-C11-C12 -147°; C10-C11-C12-C13 -65°; C11-C12-C13-C14 -175°; C12-C13-C14-C15 -178°; C3 on C4 axial; C10 on C9 equatorial	0.072